Computed reaction enthalpies from bond strengths (gas phase, 298.15 K, bond dissociation enthalpies in kJ/mol, ±1.9 kJ/mol)

C=CCC=CCOC + O -> C=C(O)CC=CCOC + [H][H]: ΔH 54.0 kJ/mol
  broken: C-H in C=CCC=CCOC 451.6, O-H in O 496.4
  formed: C-O in C=C(O)CC=CCOC 458.6, H-H in [H][H] 435.4

C=CCN + CCl -> CCN + C=CCl: ΔH -1.4 kJ/mol
  broken: C-C in C=CCN 390.0, C-Cl in CCl 349.7
  formed: C-C in CCN 345.1, C-Cl in C=CCl 396.0